# Electron affinities of radicals, calculated (gas phase, 298.15 K, from a machine-learned potential, ±0.02 eV)

radical: anion | electron affinity (eV)
CC(=O)C(NC=N[O])c1nnsn1: CC(=O)C(NC=N[O-])c1nnsn1 | 1.936
[CH2]C(=O)NC(Cl)NC(=O)c1ccccc1: [CH2-]C(=O)NC(Cl)NC(=O)c1ccccc1 | 2.199
CC(=O)C([N]C=NO)c1nnsn1: CC(=O)C([N-]C=NO)c1nnsn1 | 2.564
[CH2]C(=O)C(NC=NO)c1nnsn1: [CH2-]C(=O)C(NC=NO)c1nnsn1 | 2.690
CC(=O)[C](NC=NO)c1nnsn1: CC(=O)[C-](NC=NO)c1nnsn1 | 2.693
C=CC(C)[N]C(=O)c1ccccc1: C=CC(C)[N-]C(=O)c1ccccc1 | 3.040
CC(=O)[N]C(Cl)NC(=O)c1ccccc1: CC(=O)[N-]C(Cl)NC(=O)c1ccccc1 | 3.816
CC(=O)NC(Cl)[N]C(=O)c1ccccc1: CC(=O)NC(Cl)[N-]C(=O)c1ccccc1 | 3.955